**Isomers, computed (isolated molecules, 298.15 K)**

C8H15N3O2 (±0.2 kcal/mol)

isomer: relative enthalpy (kcal/mol)
- COC(=O)[C@]12NCC[C@@H]1CN[C@H]2N: 16.2
- COC(=O)[C@]12NCC[C@H]1CN[C@H]2N: 0.0
- COC(=O)[C@]12NCC[C@@H]1CN[C@@H]2N: 16.8
- COC(=O)[C@]12NCC[C@H]1CN[C@@H]2N: 0.7

C11H6ClN (±0.6 kcal/mol)

- N#Cc1ccc2cccc(Cl)c2c1: 0.6
- C#Cc1ccc2ccc(Cl)nc2c1: 35.5
- N#Cc1cccc2ccc(Cl)cc12: 0.0
- C#Cc1ccc2ccc(Cl)cc2n1: 38.6

C17H26N2O3 (±0.3 kcal/mol)

- CC[C@H]1C[C@H](C(=O)Oc2ccn[nH]2)[C@H](C)[C@]2(CCO)CC[C@H]12: 3.0
- CC[C@H]1C[C@@H](C(=O)Oc2ccn[nH]2)[C@H](C)[C@]2(CCO)CC[C@@H]12: 13.0
- CC[C@H]1C[C@H](C(=O)Oc2ccn[nH]2)[C@H](C)[C@]2(CCO)CC[C@@H]12: 13.5
- CC[C@H]1C[C@@H](C(=O)Oc2ccn[nH]2)[C@H](C)[C@]2(CCO)CC[C@H]12: 0.0